# Calculated conformers of CC(=O)[C@@]12CC[C@H](CO/N=C/c3nnc[nH]3)O[C@@H]1CCOC2 (isolated molecules, atoms numbered as in the SMILES, hydrogens last, ±0.1 kcal/mol)

| conformer | shape | ΔE (kcal/mol) |
| --- | --- | --- |
| 1 | C1-C2-C4-C5 86°; C6-C7-C8-O9 62°; C7-C8-O9-N10 74°; C8-O9-N10-C11 -178°; N10-C11-C12-N13 -180°; C2 on C4 equatorial; C22 on C4 axial; C8 on C7 equatorial; C19 on C18 equatorial; C2 on C4 axial; C5 on C4 equatorial; O17 on C18 axial | 0.00 |
| 2 | C1-C2-C4-C5 89°; C6-C7-C8-O9 -53°; C7-C8-O9-N10 -85°; C8-O9-N10-C11 166°; N10-C11-C12-N13 179°; C2 on C4 equatorial; C22 on C4 axial; C8 on C7 equatorial; C19 on C18 equatorial; C2 on C4 axial; C5 on C4 equatorial; O17 on C18 axial | 0.24 |
| 3 | C1-C2-C4-C5 88°; C6-C7-C8-O9 175°; C7-C8-O9-N10 -70°; C8-O9-N10-C11 175°; N10-C11-C12-N13 -180°; C2 on C4 equatorial; C22 on C4 axial; C8 on C7 equatorial; C19 on C18 equatorial; C2 on C4 axial; C5 on C4 equatorial; O17 on C18 axial | 0.42 |
| 4 | C1-C2-C4-C5 87°; C6-C7-C8-O9 61°; C7-C8-O9-N10 180°; C8-O9-N10-C11 179°; N10-C11-C12-N13 179°; C2 on C4 equatorial; C22 on C4 axial; C8 on C7 equatorial; C19 on C18 equatorial; C2 on C4 axial; C5 on C4 equatorial; O17 on C18 axial | 0.63 |
| 5 | C1-C2-C4-C5 89°; C6-C7-C8-O9 -54°; C7-C8-O9-N10 94°; C8-O9-N10-C11 -175°; N10-C11-C12-N13 -178°; C2 on C4 equatorial; C22 on C4 axial; C8 on C7 equatorial; C19 on C18 equatorial; C2 on C4 axial; C5 on C4 equatorial; O17 on C18 axial | 1.03 |